**Conformers (computed, gas phase, atoms numbered as in the SMILES, hydrogens last, from a machine-learned potential, ±0.1 kcal/mol)**

CCC[C@H](C#N)C(C)(C)C:

| conformer | shape | ΔE (kcal/mol) |
| --- | --- | --- |
| 1 | C1-C2-C3-C4 -179°; C2-C3-C4-C5 -61°; C3-C4-C7-C8 61° | 0.00 |
| 2 | C1-C2-C3-C4 -63°; C2-C3-C4-C5 -58°; C3-C4-C7-C8 -178° | 0.39 |
| 3 | C1-C2-C3-C4 64°; C2-C3-C4-C5 -83°; C3-C4-C7-C8 -65° | 1.79 |
| 4 | C1-C2-C3-C4 -179°; C2-C3-C4-C5 -134°; C3-C4-C7-C8 66° | 2.30 |

CCC[C@H](C#N)N(C)C:

| conformer | shape | ΔE (kcal/mol) |
| --- | --- | --- |
| 1 | C1-C2-C3-C4 -179°; C2-C3-C4-C5 -65°; C3-C4-N7-C8 -170° | 0.00 |
| 2 | C1-C2-C3-C4 58°; C2-C3-C4-C5 178°; C3-C4-N7-C8 -171° | 0.05 |
| 3 | C1-C2-C3-C4 177°; C2-C3-C4-C5 -179°; C3-C4-N7-C8 64° | 0.07 |
| 4 | C1-C2-C3-C4 65°; C2-C3-C4-C5 -82°; C3-C4-N7-C8 64° | 1.47 |
| 5 | C1-C2-C3-C4 -84°; C2-C3-C4-C5 -173°; C3-C4-N7-C8 -169° | 1.53 |

CCC[C@H](C#N)[N+](=O)[O-]:

| conformer | shape | ΔE (kcal/mol) |
| --- | --- | --- |
| 1 | C1-C2-C3-C4 -179°; C2-C3-C4-C5 61°; C3-C4-N7-O8 -68° | 0.00 |
| 2 | C1-C2-C3-C4 180°; C2-C3-C4-C5 -180°; C3-C4-N7-O8 61° | 0.19 |
| 3 | C1-C2-C3-C4 61°; C2-C3-C4-C5 177°; C3-C4-N7-O8 -112° | 0.30 |
| 4 | C1-C2-C3-C4 -60°; C2-C3-C4-C5 -58°; C3-C4-N7-O8 -87° | 0.52 |
| 5 | C1-C2-C3-C4 -69°; C2-C3-C4-C5 -168°; C3-C4-N7-O8 51° | 1.65 |

17
CCC[C@H](C#N)[N+](=O)[O-] conformer 1, 0.00 kcal/mol
C -0.0132 -1.2364 -2.0251
C 0.0858 -0.8414 -0.5591
C -0.0079 0.6677 -0.3902
C 0.1009 1.1298 1.0630
C 1.3818 0.7710 1.6676
N 2.4342 0.5307 2.0788
N -1.0359 0.5175 1.8518
O -2.1441 0.9322 1.5582
O -0.7812 -0.3429 2.6710
H 0.0513 -2.3159 -2.1425
H -0.9593 -0.9077 -2.4546
H 0.7922 -0.7871 -2.6060
H -0.7154 -1.3235 0.0047
H 1.0263 -1.1995 -0.1370
H 0.7931 1.1617 -0.9420
H -0.9556 1.0402 -0.7779
H -0.0529 2.2037 1.1391

17
CCC[C@H](C#N)[N+](=O)[O-] conformer 2, 0.19 kcal/mol
C 1.2046 1.4838 1.5250
C 0.0139 0.8198 0.8493
C 0.4451 -0.4054 0.0574
C -0.7237 -1.1021 -0.6304
C -0.2938 -2.2770 -1.3857
N 0.0693 -3.2214 -1.9434
N -1.3858 -0.1316 -1.5866
O -0.6999 0.2998 -2.4939
O -2.5419 0.1689 -1.3467
H 1.6960 0.7971 2.2142
H 1.9404 1.8002 0.7863
H 0.8957 2.3616 2.0887
H -0.7266 0.5278 1.5973
H -0.4755 1.5353 0.1857
H 0.9109 -1.1405 0.7155
H 1.1769 -0.1378 -0.7049
H -1.5056 -1.3786 0.0722

17
CCC[C@H](C#N)[N+](=O)[O-] conformer 3, 0.30 kcal/mol
C 0.8186 -1.7906 -0.6030
C -0.4600 -1.3009 0.0637
C -0.2652 -0.0643 0.9332
C 0.2340 1.1500 0.1511
C 0.3406 2.3331 1.0012
N 0.4545 3.2393 1.7086
N -0.7392 1.4379 -0.9713
O -0.3343 1.2446 -2.1050
O -1.8598 1.7884 -0.6542
H 1.6021 -1.9659 0.1351
H 0.6413 -2.7265 -1.1289
H 1.1918 -1.0761 -1.3359
H -0.8648 -2.0858 0.7027
H -1.2226 -1.1021 -0.6923
H -1.1959 0.2157 1.4245
H 0.4748 -0.2590 1.7111
H 1.1840 0.9622 -0.3404

17
CCC[C@H](C#N)[N+](=O)[O-] conformer 4, 0.52 kcal/mol
C -0.9201 -0.0428 1.8924
C -1.2969 -0.4816 0.4837
C -0.0935 -0.7816 -0.4027
C 0.8289 0.4279 -0.5726
C 0.1345 1.5778 -1.1467
N -0.4643 2.4869 -1.5334
N 1.9706 0.0138 -1.4687
O 2.9233 -0.4957 -0.9034
O 1.8345 0.1607 -2.6679
H -0.4274 0.9297 1.8960
H -1.8060 0.0461 2.5172
H -0.2493 -0.7634 2.3614
H -1.9166 0.2801 0.0080
H -1.9001 -1.3882 0.5305
H 0.5092 -1.5805 0.0310
H -0.4196 -1.0969 -1.3938
H 1.2927 0.7078 0.3690

CN(C)[C@H](C#N)CC(F)(F)F:

| conformer | shape | ΔE (kcal/mol) |
| --- | --- | --- |
| 1 | C1-N2-C4-C5 -67°; N2-C4-C7-C8 -57°; C4-C7-C8-F9 77° | 0.00 |
| 2 | C1-N2-C4-C5 -65°; N2-C4-C7-C8 -157°; C4-C7-C8-F9 60° | 0.01 |
| 3 | C1-N2-C4-C5 -165°; N2-C4-C7-C8 -157°; C4-C7-C8-F9 60° | 2.70 |
| 4 | C1-N2-C4-C5 -163°; N2-C4-C7-C8 -160°; C4-C7-C8-F9 180° | 3.35 |
| 5 | C1-N2-C4-C5 -81°; N2-C4-C7-C8 63°; C4-C7-C8-F9 167° | 4.03 |